# Computed reaction energies (gas phase, 298.15 K, ±0.6 kcal/mol)

reaction: type, ΔH (kcal/mol)
C1CNCCCOC1 + ClCl → ClC1CCOCCCN1 + Cl: chlorination of a saturated carbon, -35.0